## Vibrations, computed (isolated molecules, harmonic)

### C#CC/N=C/CS(C)(=O)=O, C6H9NO2S

Vibrational wavenumbers, cm⁻¹: 30, 47, 84, 97, 190, 214, 251, 271, 314, 319, 334, 362, 465, 505, 521, 603, 648, 674, 700, 776, 891, 934, 972, 979, 992, 1012, 1059, 1090, 1180, 1200, 1251, 1262, 1358, 1359, 1378, 1400, 1445, 1460, 1462, 1491, 1716, 2182, 3007, 3060, 3063, 3077, 3090, 3153, 3170, 3179, 3462
Zero-point energy: 381 kJ/mol
Entropy at 298.15 K (vibrations below 60 cm^-1 counted as 60): 439.8 J/(mol K)
Rotational constants (GHz): 2.316, 0.611, 0.549

### C#CC/C(=C/c1ccco1)C1CC1, C12H12O

Vibrational wavenumbers, cm⁻¹: 32, 64, 74, 101, 125, 163, 220, 240, 297, 330, 337, 367, 515, 542, 564, 608, 646, 655, 676, 728, 748, 789, 816, 827, 849, 860, 879, 900, 910, 952, 966, 973, 973, 1037, 1048, 1062, 1081, 1114, 1150, 1167, 1202, 1208, 1226, 1246, 1264, 1270, 1317, 1365, 1410, 1448, 1466, 1482, 1516, 1535, 1615, 1700, 2179, 3020, 3056, 3142, 3156, 3170, 3183, 3229, 3246, 3260, 3275, 3292, 3464
Zero-point energy: 534 kJ/mol
Entropy at 298.15 K (vibrations below 60 cm^-1 counted as 60): 459.9 J/(mol K)
Rotational constants (GHz): 1.060, 0.562, 0.381

### COCC/N=C(\CC1CCC1)OC, C10H19NO2

Vibrational wavenumbers, cm⁻¹: 18, 29, 52, 77, 80, 104, 109, 154, 181, 200, 226, 234, 284, 291, 319, 397, 422, 444, 514, 578, 650, 711, 774, 798, 818, 857, 895, 915, 938, 968, 983, 1006, 1030, 1077, 1097, 1104, 1131, 1136, 1150, 1180, 1185, 1187, 1201, 1213, 1228, 1236, 1239, 1258, 1263, 1266, 1276, 1286, 1308, 1319, 1341, 1363, 1397, 1434, 1475, 1482, 1484, 1489, 1490, 1492, 1500, 1503, 1509, 1514, 1519, 1532, 1732, 2984, 2994, 3016, 3025, 3048, 3050, 3054, 3054, 3057, 3062, 3068, 3069, 3108, 3115, 3118, 3131, 3134, 3138, 3164
Zero-point energy: 748 kJ/mol
Entropy at 298.15 K (vibrations below 60 cm^-1 counted as 60): 519.2 J/(mol K)
Rotational constants (GHz): 1.042, 0.367, 0.290

### C/C(=C\[Si](C)(C)C)P(C)C, C8H19PSi

Vibrational wavenumbers, cm⁻¹: 36, 57, 69, 98, 131, 151, 157, 163, 170, 173, 200, 204, 225, 229, 248, 256, 258, 308, 339, 374, 491, 618, 658, 677, 693, 699, 707, 730, 732, 764, 787, 825, 833, 864, 866, 878, 880, 918, 964, 986, 1054, 1124, 1287, 1288, 1294, 1305, 1319, 1326, 1410, 1456, 1460, 1461, 1466, 1468, 1469, 1471, 1476, 1478, 1482, 1492, 1497, 1617, 3026, 3027, 3027, 3028, 3029, 3030, 3089, 3107, 3107, 3108, 3109, 3112, 3116, 3116, 3117, 3117, 3130, 3132, 3134
Zero-point energy: 651 kJ/mol
Entropy at 298.15 K (vibrations below 60 cm^-1 counted as 60): 531.6 J/(mol K)
Rotational constants (GHz): 1.596, 0.484, 0.442

### C#CC[C@@H](C)OC(=O)COC(F)(F)F, C8H9F3O3

Vibrational wavenumbers, cm⁻¹: 21, 39, 43, 63, 80, 101, 145, 160, 217, 251, 271, 322, 338, 380, 389, 439, 456, 500, 523, 585, 624, 638, 647, 661, 682, 703, 859, 870, 899, 912, 978, 991, 1049, 1094, 1123, 1130, 1178, 1192, 1231, 1264, 1310, 1321, 1327, 1352, 1386, 1398, 1404, 1429, 1480, 1491, 1499, 1507, 1796, 2179, 3052, 3052, 3094, 3095, 3109, 3136, 3146, 3153, 3463
Zero-point energy: 438 kJ/mol
Entropy at 298.15 K (vibrations below 60 cm^-1 counted as 60): 507.0 J/(mol K)
Rotational constants (GHz): 1.259, 0.346, 0.327

### SCC#CCS, C4H6S2

Vibrational wavenumbers, cm⁻¹: 6, 66, 143, 173, 221, 269, 316, 399, 500, 677, 705, 798, 799, 800, 1011, 1011, 1177, 1219, 1221, 1284, 1287, 1473, 1474, 2314, 2709, 2710, 3072, 3073, 3121, 3122
Zero-point energy: 222 kJ/mol
Entropy at 298.15 K (vibrations below 60 cm^-1 counted as 60): 376.5 J/(mol K)
Rotational constants (GHz): 5.547, 0.778, 0.699